Geometry (calculated, isolated molecules, Å, at the energy minimum)

13
C5H6BrF
H 1.2018 1.1097 -0.0358
C -0.9761 -0.5940 0.0720
H 0.6271 -1.7312 0.9308
H -1.5809 2.2908 -2.2071
C -1.4082 1.4701 -1.5566
C 1.3706 0.2592 0.6163
Br 0.9468 0.8234 2.4213
C -1.2264 0.5326 -0.8226
F 0.9866 -1.3547 -1.0060
C 0.5030 -0.9134 0.2208
H 2.4163 -0.0267 0.6148
H -1.3859 -0.3802 1.0591
H -1.4746 -1.4857 -0.3068
SMILES: C#CC[C@@H](F)CBr

18
C8H9F
C -1.1260 1.1722 1.3567
H 1.2273 0.7347 -0.8027
H -1.9485 -1.3346 -0.4803
C -1.0560 0.1978 0.6492
C 1.1933 -0.1870 -1.3851
H -0.8031 0.2241 -2.0363
H -0.3258 2.9437 2.1754
C 1.9974 -1.2140 -0.7278
H -1.3657 2.0289 3.2652
C -1.2280 2.3376 2.2307
F -0.3353 -1.6904 -2.3873
H 3.2145 -2.8258 0.2995
H -0.3957 -1.7609 0.2350
C -0.9549 -0.9554 -0.2427
H 1.6036 0.0275 -2.3715
H -2.0742 2.9597 1.9460
C 2.6421 -2.0701 -0.1779
C -0.2651 -0.5880 -1.5461
SMILES: C#CC[C@@H](F)CC#CC

16
C6H6F4
H -0.5529 -1.9653 3.4049
F 2.4748 -0.8325 -1.8615
H 1.4055 1.0500 -0.4230
H -0.3874 1.7271 1.3310
C -1.0107 0.8790 1.0433
F -0.9729 1.5178 -1.2108
C -0.8422 -0.2178 1.9911
H -2.0459 1.2183 1.0434
C 0.8195 0.1374 -0.5225
C -0.6825 -1.1500 2.7371
C -0.6527 0.4572 -0.3759
F 0.4828 -1.6420 -2.0249
H 1.1142 -0.5561 0.2640
C 1.1754 -0.5101 -1.8341
H -1.2656 -0.3916 -0.6791
F 0.9405 0.2786 -2.8830
SMILES: C#CC[C@@H](F)CC(F)(F)F

17
C7H9F
H 1.0325 0.2323 3.7197
H 0.5327 -1.3750 0.2078
C 1.9201 0.1781 -1.3770
C 0.6653 -0.2189 -1.5819
C -0.2165 0.6648 1.8787
H -1.8733 -1.0647 0.5972
C -0.1042 -1.0760 -0.6257
H -1.9670 1.3778 0.9694
H 2.4396 0.7957 -2.0951
H 0.1465 0.0892 -2.4819
H -0.4979 1.5903 0.0171
C -1.3286 -0.3821 -0.0558
H 2.4594 -0.1089 -0.4835
H -0.4457 -1.9836 -1.1267
F -2.1875 -0.0562 -1.1050
C -1.0238 0.9105 0.6876
C 0.4484 0.4267 2.8551
SMILES: C#CC[C@@H](F)CC=C

19
C7H9FO2
C -0.4525 0.7910 0.1255
H -0.3133 0.9886 1.1880
C -0.1987 1.8834 -2.1033
H -1.0987 -1.8199 0.5593
H -0.3593 1.6193 -4.3482
F -1.8120 0.5289 -0.0573
O 1.1633 -0.7008 2.3991
C -0.0209 -1.6614 0.5258
H 1.3916 -0.2120 -0.2022
H 0.4052 -2.5623 0.0826
H 0.1173 -0.6250 -1.3481
C -0.2813 1.7396 -3.2966
C -0.0968 2.0466 -0.6549
H -0.7560 2.8517 -0.3311
C 0.4867 -1.5844 1.9382
O 0.1019 -2.6529 2.6630
H 0.4735 -2.5312 3.5456
H 0.9219 2.3338 -0.3890
C 0.3279 -0.4329 -0.2964
SMILES: C#CC[C@@H](F)CCC(=O)O

21
C8H11FO
C -0.6527 -2.9093 1.6396
H 0.2616 -3.4130 1.9537
H -0.0843 4.5191 1.0721
C -0.0861 3.8097 0.2828
H 0.8105 2.0445 -2.2489
O -0.9438 -0.5490 1.7368
C -0.1169 2.0039 -1.6753
C -0.0963 3.0081 -0.6162
C 0.7282 -1.2949 0.2042
H 0.5319 -1.9685 -0.6325
F -0.4005 -0.2572 -2.2246
H -0.9374 2.2093 -2.3624
C -0.3551 -1.4868 1.2444
H 1.7877 0.2373 -0.8644
H 1.6627 -1.6431 0.6527
H -1.3829 -2.9264 2.4423
H -1.2238 0.5217 -0.5664
H 0.9516 0.8113 0.5802
C 0.8746 0.1395 -0.2740
H -1.0393 -3.4534 0.7773
C -0.2897 0.5974 -1.1214
SMILES: C#CC[C@@H](F)CCC(C)=O